**Conformers of COCc1cccnc1Br, calculated (gas phase, atoms numbered as in the SMILES, hydrogens last, from a machine-learned potential, ±0.1 kcal/mol)**

conformer: shape | ΔE (kcal/mol)
1: C1-O2-C3-C4 180°; O2-C3-C4-C5 0° | 0.00
2: C1-O2-C3-C4 -81°; O2-C3-C4-C5 -14° | 0.90
3: C1-O2-C3-C4 -171°; O2-C3-C4-C5 -101° | 1.91
4: C1-O2-C3-C4 69°; O2-C3-C4-C5 -106° | 2.32

18
COCc1cccnc1Br conformer 1, 0.00 kcal/mol
C 2.030 -1.588 1.823
O 1.118 -0.629 1.336
C 0.691 -0.950 0.036
C -0.281 0.088 -0.440
C -0.642 1.174 0.348
C -1.547 2.106 -0.145
C -2.067 1.922 -1.415
N -1.735 0.884 -2.193
C -0.877 0.018 -1.701
Br -0.433 -1.439 -2.839
H 1.572 -2.581 1.861
H 2.923 -1.636 1.194
H 2.312 -1.284 2.826
H 0.215 -1.939 0.020
H 1.546 -0.998 -0.649
H -0.208 1.272 1.331
H -1.844 2.960 0.446
H -2.774 2.621 -1.840

18
COCc1cccnc1Br conformer 2, 0.90 kcal/mol
C 1.814 -1.794 0.638
O 0.774 -1.388 1.506
C -0.459 -1.273 0.839
C -0.592 0.028 0.082
C 0.277 1.088 0.311
C 0.120 2.275 -0.394
C -0.913 2.368 -1.312
N -1.772 1.369 -1.542
C -1.598 0.257 -0.859
Br -2.862 -1.120 -1.207
H 1.974 -1.073 -0.168
H 2.717 -1.870 1.235
H 1.589 -2.769 0.196
H -1.237 -1.330 1.601
H -0.609 -2.113 0.155
H 1.064 0.966 1.042
H 0.786 3.110 -0.235
H -1.072 3.269 -1.889

18
COCc1cccnc1Br conformer 3, 1.91 kcal/mol
C -1.612 -2.492 -1.084
O -0.967 -1.241 -0.996
C -0.191 -1.147 0.178
C 0.272 0.267 0.326
C 1.561 0.640 -0.030
C 1.961 1.965 0.091
C 1.042 2.884 0.569
N -0.207 2.555 0.921
C -0.557 1.292 0.795
Br -2.336 0.888 1.319
H -0.887 -3.312 -1.100
H -2.293 -2.639 -0.241
H -2.179 -2.497 -2.010
H 0.676 -1.816 0.116
H -0.788 -1.443 1.048
H 2.244 -0.112 -0.402
H 2.958 2.279 -0.179
H 1.301 3.928 0.680

18
COCc1cccnc1Br conformer 4, 2.32 kcal/mol
C 1.032 -1.945 1.249
O 1.659 -0.689 1.387
C 1.639 0.062 0.193
C 0.259 0.531 -0.184
C -0.435 -0.052 -1.236
C -1.721 0.372 -1.549
C -2.277 1.384 -0.785
N -1.632 1.972 0.230
C -0.415 1.549 0.503
Br 0.449 2.436 1.938
H -0.031 -1.845 1.014
H 1.512 -2.537 0.463
H 1.138 -2.458 2.199
H 2.046 -0.533 -0.633
H 2.293 0.914 0.365
H 0.038 -0.841 -1.808
H -2.277 -0.070 -2.362
H -3.275 1.750 -0.983